Geometry (calculated, gas phase, Å, at the energy minimum)

29
C10H6BF6NO5
H -1.2002 1.3044 0.3436
C -0.3295 0.7655 0.6772
C -1.8582 -0.8854 -4.7086
C -0.4771 2.0495 2.7435
F 3.3386 0.2890 3.7360
H 3.1418 -2.1325 1.3098
B -1.0556 -0.4704 -2.4762
O -3.1942 -0.6215 -4.3764
N 1.7600 -1.8966 -0.5119
C 1.4047 0.2879 2.3807
O 0.9127 -1.7666 -1.5883
F 1.9432 1.8664 4.0587
C 0.2283 1.0062 1.8990
O -1.0785 -1.2522 -3.5915
F 1.4664 -0.1349 4.7013
C 0.0081 -0.7862 -1.3792
O -1.8817 0.5709 -2.2201
H -2.6091 0.6216 -2.8506
F -0.6421 1.6429 4.0033
C 2.0396 0.5792 3.7252
H -1.4717 0.0351 -5.1407
C 0.2508 -0.2397 -0.1374
O 2.9614 -1.4984 2.0142
H -1.7758 -1.7030 -5.4195
H -3.6368 -1.4512 -4.1823
F 0.1680 3.2179 2.7630
F -1.7007 2.3053 2.2637
C 1.3530 -0.9778 0.3429
C 1.9351 -0.7255 1.6208

Structure: OCOB(O)c1onc2c(O)c(C(F)(F)F)c(C(F)(F)F)cc12

21
C6H13NO
C -1.4114 -1.2820 -0.2243
H 0.3351 2.9875 1.4891
H 1.5241 -0.2445 -1.3583
C 1.1240 0.7530 0.3420
H -0.9011 0.4718 -1.4689
C 1.0493 3.0657 0.6631
H 2.1621 0.7163 0.6885
H 0.0980 -2.2383 0.9564
C -0.4693 -0.4136 -1.0179
C -0.9595 -1.9930 1.0221
N 0.8921 -0.3114 -0.5721
H -0.1647 -2.5224 -1.5587
H -2.4339 -0.9295 -0.2083
C -0.9084 -1.7383 -1.5676
H 0.8795 3.9984 0.1334
O 0.8801 2.0175 -0.2607
H 0.4574 0.6302 1.2027
H 2.0621 3.0710 1.0793
H -1.5197 -2.9177 1.1607
H -1.5849 -1.7467 -2.4079
H -1.1109 -1.3740 1.9072

Structure: COCN[C@H]1C[C@H]1C

21
C6H13NO
H 1.2440 -2.7126 -2.8610
H -1.2997 2.9112 2.6410
C -0.8540 0.6408 1.4174
N -1.0543 -0.3139 0.3830
H -1.9164 -0.1224 -0.1091
H 0.4492 2.6615 2.4533
H -0.3880 3.8680 1.4546
H -0.0744 -1.6476 -3.3529
H 0.0580 0.3789 1.9648
H -1.7044 0.6146 2.1065
C -0.4777 2.8903 1.9180
C 1.1723 -1.3287 -0.1132
O -0.7203 1.9562 0.8933
H 1.4574 -0.9662 -2.8112
C 0.0462 -0.4260 -0.5340
H 0.3207 0.4626 -1.0928
H 1.0628 -1.8202 0.8416
C 0.7418 -1.7707 -2.6407
H 2.1784 -1.0410 -0.3814
H -0.4833 -2.4956 -0.9542
C 0.2417 -1.7393 -1.2230

Structure: COCN[C@H]1C[C@@H]1C

15
C5H4N4O2
C -0.1330 -0.6492 -0.1663
H 0.4520 -2.3010 1.1442
H -1.5927 -1.9508 -2.7087
H -0.5140 -0.5248 -2.7724
N 0.4934 2.6780 0.5679
O -0.6349 -1.5684 -0.9821
C 0.9722 0.8280 1.7085
O 1.1446 2.9277 1.7546
N 1.4397 1.7961 2.4569
N 1.0206 -0.5173 1.9759
N -0.1916 0.6142 -0.4427
C 0.4726 -1.2237 1.0418
C -1.2443 -1.0713 -2.1816
C 0.3859 1.3730 0.5383
H -2.0706 -0.4104 -1.9342

Structure: COc1cnc2nonc2n1